## Geometry and vibrations, calculated (isolated molecules, Å, at the energy minimum)

### C=CCNC(=O)c1cccc(F)c1, C10H10FNO

23
C=CCNC(=O)c1cccc(F)c1 C10H10FNO
H -3.731 3.256 0.198
H 1.091 -2.984 0.438
F -3.515 1.980 2.421
C 2.143 -3.590 -1.277
H 2.981 -1.119 -1.132
C -1.928 2.543 -0.763
H -1.358 0.527 2.487
N 1.206 -0.329 -0.391
C 0.573 0.092 0.737
H 2.804 -1.101 0.629
H 2.837 -3.324 -2.065
H -2.075 3.123 -1.663
H -0.083 1.698 -1.438
C 2.288 -1.296 -0.309
C -2.627 1.893 1.419
C -2.855 2.630 0.269
O 0.942 -0.222 1.856
H 0.705 -0.263 -1.259
C -0.611 0.988 0.527
C -0.811 1.726 -0.639
H 1.762 -4.601 -1.274
C -1.524 1.079 1.575
C 1.786 -2.707 -0.347

Harmonic vibrations (cm^-1): 23, 41, 58, 100, 143, 177, 242, 277, 287, 361, 402, 439, 452, 487, 514, 531, 574, 654, 687, 695, 760, 793, 812, 895, 916, 923, 940, 945, 991, 1000, 1019, 1027, 1060, 1101, 1141, 1174, 1182, 1242, 1288, 1299, 1312, 1321, 1343, 1380, 1461, 1473, 1480, 1520, 1553, 1639, 1660, 1694, 1736, 3066, 3125, 3141, 3166, 3191, 3205, 3220, 3225, 3237, 3641
Zero-point energy: 113.6 kcal/mol
Entropy at 298.15 K (vibrations below 60 cm^-1 counted as 60): 456.9 J/(mol K)
Rotational constants (GHz): 1.916, 0.355, 0.327

### C=CCNC(=O)c1cccc(NC(C)=O)c1, C12H14N2O2

30
C=CCNC(=O)c1cccc(NC(C)=O)c1 C12H14N2O2
C 0.307 -1.961 2.463
C -0.612 -1.244 1.695
H 0.118 1.040 -1.300
H 0.524 3.163 -2.370
C 1.379 2.580 -2.029
H -0.897 0.352 0.313
H 2.358 -2.209 3.011
C 2.108 -0.625 1.585
O -2.914 -0.422 0.097
H -0.039 -2.762 3.103
H -2.175 -2.285 2.513
O 2.845 1.647 0.121
H 0.813 2.702 -4.704
H 2.063 3.239 -1.498
N -1.968 -1.597 1.810
H 2.939 1.339 -2.960
C 1.676 2.098 -4.459
C -0.168 -0.211 0.871
N 0.919 1.597 -1.064
H -4.446 -2.753 0.698
C 1.658 -1.648 2.409
H 3.153 -0.359 1.528
C 1.194 0.084 0.813
C 2.073 1.947 -3.197
C -3.015 -1.214 1.014
H -5.132 -1.193 1.145
H 2.205 1.631 -5.277
C 1.735 1.173 -0.065
H -4.378 -2.221 2.384
C -4.324 -1.888 1.349

Harmonic vibrations (cm^-1): 20, 34, 43, 46, 51, 81, 85, 108, 168, 200, 260, 274, 324, 332, 353, 362, 425, 450, 488, 509, 524, 540, 560, 622, 659, 674, 698, 703, 764, 803, 819, 911, 920, 927, 942, 944, 970, 998, 998, 1015, 1024, 1031, 1057, 1061, 1114, 1157, 1175, 1185, 1251, 1269, 1288, 1310, 1315, 1327, 1355, 1382, 1405, 1460, 1462, 1477, 1479, 1499, 1511, 1551, 1580, 1644, 1656, 1694, 1729, 1758, 3055, 3065, 3121, 3131, 3143, 3165, 3166, 3167, 3199, 3220, 3237, 3250, 3639, 3643
Zero-point energy: 153.0 kcal/mol
Entropy at 298.15 K (vibrations below 60 cm^-1 counted as 60): 544.2 J/(mol K)
Rotational constants (GHz): 0.742, 0.286, 0.217

### C=Cc1cccc(C(=O)NCC(=O)OC)c1, C12H13NO3

29
C=Cc1cccc(C(=O)NCC(=O)OC)c1 C12H13NO3
H 1.606 5.890 -0.222
H -2.325 -4.802 1.767
O 0.225 3.732 -0.738
C -2.869 -1.304 -0.113
H -3.608 -3.135 0.722
H -0.287 -5.955 2.306
C -1.473 -3.022 0.878
H -0.242 1.571 -0.451
C -1.376 -4.336 1.527
C -1.749 -0.528 -0.378
O 1.879 -0.742 -0.174
H -1.870 0.417 -0.889
C 1.367 3.353 -0.826
C -0.249 -4.988 1.828
N 0.635 1.091 -0.557
H 3.033 6.053 -1.284
H -3.849 -0.951 -0.400
H 2.482 1.812 0.132
H 0.643 -2.559 0.864
C 0.776 -0.222 -0.249
C 1.800 1.916 -0.715
C -2.731 -2.535 0.516
C 2.088 5.547 -1.134
H 1.422 5.714 -1.976
O 2.412 4.154 -1.028
C -0.484 -0.993 -0.010
H 2.369 1.642 -1.604
C -0.354 -2.233 0.604
H 0.729 -4.586 1.605

Harmonic vibrations (cm^-1): 14, 38, 44, 57, 62, 112, 142, 146, 170, 191, 203, 224, 253, 307, 355, 414, 425, 453, 473, 502, 534, 576, 593, 655, 664, 700, 719, 768, 810, 825, 900, 929, 932, 945, 968, 994, 1014, 1017, 1025, 1031, 1066, 1118, 1123, 1178, 1186, 1196, 1219, 1229, 1245, 1256, 1295, 1311, 1338, 1350, 1410, 1459, 1471, 1485, 1498, 1498, 1508, 1517, 1554, 1626, 1654, 1682, 1725, 1795, 3055, 3070, 3091, 3152, 3154, 3160, 3176, 3186, 3188, 3205, 3209, 3248, 3632
Zero-point energy: 145.4 kcal/mol
Entropy at 298.15 K (vibrations below 60 cm^-1 counted as 60): 536.4 J/(mol K)
Rotational constants (GHz): 1.531, 0.197, 0.177

### C=Cc1cccc(C(=O)NCC(C)(C)C)c1, C14H19NO

35
C=Cc1cccc(C(=O)NCC(C)(C)C)c1 C14H19NO
C 1.117 1.418 -1.034
C -1.073 2.795 -5.547
H -1.765 2.837 -6.374
H -0.632 -2.574 1.047
H -0.211 3.446 -5.595
O -1.577 -0.890 -0.329
N 0.539 -0.993 0.472
H 0.615 -3.614 3.596
C 0.275 -2.079 1.394
H -0.330 -2.640 4.724
H -1.218 -0.375 4.009
H -2.168 1.331 -4.545
C -1.070 -0.661 2.967
H 2.293 3.061 -1.756
C 1.444 2.420 -1.946
H 1.707 1.310 -0.134
C 0.680 2.609 -3.086
H 1.616 -0.090 2.786
H -1.992 -1.105 2.593
C 1.374 -0.984 3.363
H -1.116 -3.376 3.325
C -0.763 0.815 -2.408
H -1.632 0.187 -2.556
H 1.258 -0.681 4.404
H -0.880 0.245 2.392
H 2.220 -1.673 3.305
H 0.947 3.394 -3.778
C -0.201 -2.893 3.671
H 1.486 -0.700 0.323
C -0.439 1.804 -3.335
C 0.011 0.605 -1.269
C 0.095 -1.640 2.852
C -0.424 -0.487 -0.340
H 1.101 -2.791 1.332
C -1.288 1.964 -4.523

Harmonic vibrations (cm^-1): 20, 31, 38, 50, 78, 127, 149, 204, 218, 235, 242, 266, 273, 280, 292, 349, 366, 396, 404, 422, 438, 441, 479, 514, 565, 583, 657, 676, 720, 756, 767, 781, 820, 874, 924, 926, 928, 944, 952, 954, 960, 970, 994, 1014, 1019, 1044, 1048, 1068, 1093, 1123, 1163, 1193, 1225, 1244, 1255, 1296, 1305, 1315, 1339, 1347, 1348, 1392, 1402, 1405, 1432, 1437, 1475, 1476, 1484, 1491, 1493, 1511, 1514, 1523, 1525, 1560, 1630, 1649, 1683, 1732, 3020, 3024, 3032, 3040, 3094, 3099, 3102, 3106, 3109, 3110, 3118, 3155, 3162, 3176, 3190, 3193, 3204, 3247, 3667
Zero-point energy: 188.9 kcal/mol
Entropy at 298.15 K (vibrations below 60 cm^-1 counted as 60): 541.8 J/(mol K)
Rotational constants (GHz): 1.544, 0.213, 0.197

### C=Cc1cccc(C(=O)NCC(F)(F)F)c1, C11H10F3NO

26
C=Cc1cccc(C(=O)NCC(F)(F)F)c1 C11H10F3NO
H -2.145 1.669 -3.102
F -1.223 -2.208 4.019
C 0.659 -0.522 0.890
C 0.502 0.629 -1.279
C -2.274 0.665 -1.213
F 0.665 -2.971 4.738
H -2.110 -0.370 0.651
C -0.194 1.215 -2.337
H 2.512 1.482 -2.982
C 0.742 -1.170 3.242
F 0.039 -3.361 2.710
C -1.569 0.096 -0.161
N 0.072 -0.575 2.123
H 0.766 -0.501 4.101
H 2.202 2.348 -4.579
C 1.802 1.883 -3.691
C -0.173 0.084 -0.194
H -3.354 0.665 -1.201
H 1.581 0.579 -1.275
O 1.789 -0.927 0.691
C 0.054 -2.444 3.674
H -0.177 2.236 -4.246
H -0.816 -0.131 2.264
C -1.591 1.224 -2.287
H 1.758 -1.411 2.939
C 0.482 1.815 -3.495

Harmonic vibrations (cm^-1): 13, 25, 34, 50, 54, 123, 138, 203, 227, 253, 264, 320, 370, 394, 425, 450, 458, 474, 518, 537, 560, 580, 656, 673, 676, 720, 766, 783, 823, 854, 888, 931, 932, 940, 996, 997, 1015, 1016, 1059, 1096, 1119, 1170, 1193, 1194, 1211, 1226, 1283, 1305, 1319, 1337, 1340, 1350, 1429, 1459, 1474, 1479, 1517, 1562, 1626, 1655, 1683, 1746, 3082, 3153, 3154, 3162, 3177, 3184, 3205, 3210, 3250, 3668
Zero-point energy: 121.8 kcal/mol
Entropy at 298.15 K (vibrations below 60 cm^-1 counted as 60): 515.1 J/(mol K)
Rotational constants (GHz): 1.383, 0.217, 0.196